# Electron affinities of radicals, computed (gas phase, 298.15 K, ±0.02 eV)

radical,anion,electron affinity (eV)
CC(C)(C)c1cccnc1C[NH],CC(C)(C)c1cccnc1C[NH-],1.106